**Isomers, calculated (gas phase, 298.15 K)**

**C16H27N3O4S (±1 kcal/mol)**

| isomer | enthalpy above the lowest of these (kcal/mol) |
| --- | --- |
| CCO[C@@H]1CC[C@@H](CCN)[C@H](Sc2coc(N)c2)C[C@@H]([N+](=O)[O-])C1 | 42.9 |
| C=C[C@@H]1CO[C@@H]2SCC[C@@H]2C[C@](/C(N)=N/O)([C@H](O)[C@@H]2CNOC2)C1 | 54.0 |
| C[C@@H](/C(=N\O)C1([C@@H](N)C(=O)O)CCCCC1)[C@@H]1CO[C@@H]2NCS[C@@H]12 | 0.0 |
| CS[C@@H]1CC[C@@H](OCOc2cnno2)[C@@H]2CCC[C@](C)(CO)[C@@]12N | 13.3 |

**C9H15NO3 (±0.2 kcal/mol)**

| isomer | enthalpy above the lowest of these (kcal/mol) |
| --- | --- |
| CC(=O)N[C@@]1(O)C[C@H]2COCC[C@H]21 | 0.0 |
| CC(=O)N[C@@]1(O)C[C@@H]2COCC[C@@H]21 | 0.1 |
| CC(=O)N[C@@]1(O)C[C@H]2COCC[C@@H]21 | 8.9 |
| CC(=O)N[C@@]1(O)C[C@@H]2COCC[C@H]21 | 8.1 |

**C8H7NO3S (±0.6 kcal/mol)**

| isomer | enthalpy above the lowest of these (kcal/mol) |
| --- | --- |
| CS(=O)(=O)c1ccc2ncoc2c1 | 0.0 |
| CS(=O)(=O)c1ccc2conc2c1 | 37.4 |

**C6H11F2NO (±0.2 kcal/mol)**

| isomer | enthalpy above the lowest of these (kcal/mol) |
| --- | --- |
| C/N=C(/CCOC)C(F)F | 3.4 |
| C/N=C(\CCOC)C(F)F | 0.0 |

**C14H29N (±0.2 kcal/mol)**

| isomer | enthalpy above the lowest of these (kcal/mol) |
| --- | --- |
| CC(C)(C)C[C@@H]([C@@H]1CCCN1)C(C)(C)C | 0.0 |
| CC(C)(C)C[C@@H]([C@H]1CCCN1)C(C)(C)C | 0.2 |

**C9H11NO (±0.2 kcal/mol)**

| isomer | enthalpy above the lowest of these (kcal/mol) |
| --- | --- |
| C=CC/C=C\OCC(=C)C#N | 0.4 |
| C=CC/C=C/OCC(=C)C#N | 0.0 |

**C4H9NO4S (±0.5 kcal/mol)**

| isomer | enthalpy above the lowest of these (kcal/mol) |
| --- | --- |
| COC(=O)NCS(C)(=O)=O | 7.0 |
| CS(=O)(=O)COC(=O)CN | 19.6 |
| C[C@@H](OS(C)(=O)=O)C(N)=O | 0.0 |

**C13H20N2O (±0.7 kcal/mol)**

| isomer | enthalpy above the lowest of these (kcal/mol) |
| --- | --- |
| O=C(NC1CCCCCCC1)n1cccc1 | 12.4 |
| CC(C)[C@@H](N)C(=O)NCCc1ccccc1 | 0.0 |
| CC(=O)[C@@]1(N)CCc2cn(C(C)(C)C)cc21 | 20.5 |